Computed effects of one substituent (gas phase, 298.15 K, ±0.5 kcal/mol):

Bond dissociation enthalpy:

| substituent | molecule | product | bond dissociation enthalpy (kcal/mol) |
| --- | --- | --- | --- |
| tert-butyl | CC(C)(C)CC(N)CC1CC1 | CC(C)(C)C[CH]N + [CH2]C1CC1 | 77.7 |
| vinyl | C=CCC(N)CC1CC1 | C=CC[CH]N + [CH2]C1CC1 | 79.5 |
| trifluoromethyl | NC(CC1CC1)CC(F)(F)F | N[CH]CC(F)(F)F + [CH2]C1CC1 | 79.7 |
| aminomethyl | NCCC(N)CC1CC1 | N[CH]CCN + [CH2]C1CC1 | 79.7 |
| acetamido | CC(=O)NCC(N)CC1CC1 | CC(=O)NC[CH]N + [CH2]C1CC1 | 79.8 |
| methyl | CCC(N)CC1CC1 | CC[CH]N + [CH2]C1CC1 | 80.0 |
| ethyl | CCCC(N)CC1CC1 | CCC[CH]N + [CH2]C1CC1 | 80.4 |
| carbamoyl | NC(=O)CC(N)CC1CC1 | N[CH]CC(N)=O + [CH2]C1CC1 | 80.7 |
| ethynyl | C#CCC(N)CC1CC1 | C#CC[CH]N + [CH2]C1CC1 | 80.7 |
| carboxy | NC(CC(=O)O)CC1CC1 | N[CH]CC(=O)O + [CH2]C1CC1 | 80.8 |
| hydroxy | NC(CO)CC1CC1 | N[CH]CO + [CH2]C1CC1 | 81.4 |
| hydroxymethyl | NC(CCO)CC1CC1 | N[CH]CCO + [CH2]C1CC1 | 81.7 |

| substituent | molecule | product | bond dissociation enthalpy (kcal/mol) |
| --- | --- | --- | --- |
| ethynyl | C#CCN(C)C(=O)CF | C#C[CH2] + C[N]C(=O)CF | 76.9 |
| phenyl | CN(Cc1ccccc1)C(=O)CF | C[N]C(=O)CF + [CH2]c1ccccc1 | 78.8 |
| methylthio | CSCN(C)C(=O)CF | [CH2]SC + C[N]C(=O)CF | 84.0 |
| acetyl | CC(=O)CN(C)C(=O)CF | [CH2]C(C)=O + C[N]C(=O)CF | 84.9 |
| carboxy | CN(CC(=O)O)C(=O)CF | C[N]C(=O)CF + [CH2]C(=O)O | 85.6 |
| amino | CN(CN)C(=O)CF | C[N]C(=O)CF + [CH2]N | 86.8 |
| acetamido | CC(=O)NCN(C)C(=O)CF | [CH2]NC(C)=O + C[N]C(=O)CF | 88.3 |
| H | CN(C)C(=O)CF | [CH3] + C[N]C(=O)CF | 89.1 |
| trifluoromethyl | CN(CC(F)(F)F)C(=O)CF | C[N]C(=O)CF + [CH2]C(F)(F)F | 90.5 |
| isopropyl | CC(C)CN(C)C(=O)CF | [CH2]C(C)C + C[N]C(=O)CF | 91.0 |
| aminomethyl | CN(CCN)C(=O)CF | C[N]C(=O)CF + [CH2]CN | 91.8 |
| hydroxy | CN(CO)C(=O)CF | C[N]C(=O)CF + [CH2]O | 92.5 |

Hydrolysis of the phosphate with O:

| substituent | molecule | product | reaction enthalpy (kcal/mol) |
| --- | --- | --- | --- |
| phenoxy | O=P(O)(O)OP(=O)(O)OCOc1ccccc1 | O=P(O)(O)OP(=O)(O)O + OCOc1ccccc1 | -1.8 |
| fluoromethyl | O=P(O)(O)OP(=O)(O)OCCF | O=P(O)(O)OP(=O)(O)O + OCCF | -0.2 |
| acetamido | CC(=O)NCOP(=O)(O)OP(=O)(O)O | CC(=O)NCO + O=P(O)(O)OP(=O)(O)O | 2.3 |
| propynyl | CC#CCOP(=O)(O)OP(=O)(O)O | CC#CCO + O=P(O)(O)OP(=O)(O)O | 2.9 |
| 2-thienyl | O=P(O)(O)OP(=O)(O)OCc1cccs1 | O=P(O)(O)OP(=O)(O)O + OCc1cccs1 | 3.6 |
| 2-hydroxyethyl | O=P(O)(O)OP(=O)(O)OCCCO | O=P(O)(O)OP(=O)(O)O + OCCCO | 3.9 |
| methyl | CCOP(=O)(O)OP(=O)(O)O | CCO + O=P(O)(O)OP(=O)(O)O | 3.9 |
| dimethylphosphino | CP(C)COP(=O)(O)OP(=O)(O)O | CP(C)CO + O=P(O)(O)OP(=O)(O)O | 3.9 |
| ethyl | CCCOP(=O)(O)OP(=O)(O)O | CCCO + O=P(O)(O)OP(=O)(O)O | 4.0 |
| acetyl | CC(=O)COP(=O)(O)OP(=O)(O)O | CC(=O)CO + O=P(O)(O)OP(=O)(O)O | 4.1 |
| 4-methoxyphenyl | COc1ccc(COP(=O)(O)OP(=O)(O)O)cc1 | COc1ccc(CO)cc1 + O=P(O)(O)OP(=O)(O)O | 4.3 |
| 4-methylphenyl | Cc1ccc(COP(=O)(O)OP(=O)(O)O)cc1 | Cc1ccc(CO)cc1 + O=P(O)(O)OP(=O)(O)O | 4.5 |